Reaction enthalpies from bond strengths (calculated, gas phase, 298.15 K, bond dissociation enthalpies in kJ/mol, ±2 kJ/mol)

C#CCCCC=O + [H][H] → C#CCCC + C=O; broken C-C in C#CCCCC=O 353.4, H-H in [H][H] 435.4; formed C-H in C#CCCC 425.1, C-H in C=O 368.5; ΔH 788.8 - 793.6 = -4.8 kJ/mol

N#CC(N)(CC1CCC1)c1ccc(F)cc1 + [H][H] → CC(N)(C#N)c1ccc(F)cc1 + C1CCC1; broken C-C in N#CC(N)(CC1CCC1)c1ccc(F)cc1 390.4, H-H in [H][H] 435.4; formed C-H in CC(N)(C#N)c1ccc(F)cc1 433.3, C-H in C1CCC1 417.6; ΔH 825.8 - 850.9 = -25.1 kJ/mol

NC(C(=O)O)C(=O)NCCl + [H][H] → O + NC(C=O)C(=O)NCCl; broken O-C in NC(C(=O)O)C(=O)NCCl 475.7, H-H in [H][H] 435.4; formed O-H in O 496.4, C-H in NC(C=O)C(=O)NCCl 391.5; ΔH 911.1 - 887.9 = 23.2 kJ/mol

CC(C#N)OC(F)(F)F + CCl → C + N#CC(CCl)OC(F)(F)F; broken H-C in CC(C#N)OC(F)(F)F 438.9, C-Cl in CCl 349.7; formed H-C in C 438.0, C-Cl in N#CC(CCl)OC(F)(F)F 351.0; ΔH 788.6 - 789.0 = -0.4 kJ/mol

COC(=O)c1cccc(C(N)=O)c1 + F → NC(=O)c1cccc(F)c1 + COC=O; broken C-C in COC(=O)c1cccc(C(N)=O)c1 452.6, F-H in F 570.3; formed C-F in NC(=O)c1cccc(F)c1 528.6, C-H in COC=O 415.9; ΔH 1022.9 - 944.5 = 78.4 kJ/mol